# Electron affinities of radicals, calculated (isolated molecules, 298.15 K, from a machine-learned potential, ±0.8 kcal/mol)

radical,anion,electron affinity (kcal/mol)
[O]C(=O)C(CS(=O)(=O)c1cnn(C(=O)O)c1C(F)S)c1nnsn1,O=C([O-])C(CS(=O)(=O)c1cnn(C(=O)O)c1C(F)S)c1nnsn1,108.0
O=C(O)[C](CS(=O)(=O)c1cnn(C(=O)O)c1C(F)S)c1nnsn1,O=C(O)[C-](CS(=O)(=O)c1cnn(C(=O)O)c1C(F)S)c1nnsn1,83.0
O=C(O)C([CH]S(=O)(=O)c1cnn(C(=O)O)c1C(F)S)c1nnsn1,O=C(O)C([CH-]S(=O)(=O)c1cnn(C(=O)O)c1C(F)S)c1nnsn1,74.4
[O]C(=O)n1ncc(S(=O)(=O)CC(C(=O)O)c2nnsn2)c1C(F)S,O=C(O)C(CS(=O)(=O)c1cnn(C(=O)[O-])c1C(F)S)c1nnsn1,121.0
O=C(O)C(CS(=O)(=O)c1cnn(C(=O)O)c1C(F)[S])c1nnsn1,O=C(O)C(CS(=O)(=O)c1cnn(C(=O)O)c1C(F)[S-])c1nnsn1,78.6
O=C(O)[C](Nc1ccccc1Cl)c1cncc2ccccc12,O=C(O)[C-](Nc1ccccc1Cl)c1cncc2ccccc12,49.7
O=C(O)C([N]c1ccccc1Cl)c1cncc2ccccc12,O=C(O)C([N-]c1ccccc1Cl)c1cncc2ccccc12,57.1